Computed isomers (isolated molecules, 298.15 K)

C3H6FNS (±0.3 kcal/mol)

isomer,ΔH relative to the lowest isomer listed (kcal/mol)
CS[C@H]1C[N@]1F,72.7
CS[N@]1C[C@H]1F,42.1
FC[N@]1C[C@H]1S,33.8
FC[C@H]1N[C@@H]1S,30.9
FC/C=N/CS,22.6
FCC/N=C/S,17.2
FC/N=C/CS,15.7
N=C(CF)CS,13.2
F[C@H]1CNSC1,12.9
CSC(=N)CF,11.2
F[C@H]1CSCN1,4.2
NC(=S)CCF,0.0

C9H19NO (±0.2 kcal/mol)

isomer,ΔH relative to the lowest isomer listed (kcal/mol)
NC[C@@H]1CC[C@H](CCO)CC1,0.9
NC[C@@H]1CC[C@@H](CCO)CC1,0.0

C5H7N5O4S (±0.2 kcal/mol)

isomer,ΔH relative to the lowest isomer listed (kcal/mol)
Nc1ncnc(O)c1/C(=N/O)S(N)(=O)=O,2.0
Nc1ncnc(O)c1/C(=N\O)S(N)(=O)=O,0.0

C6H10F3NO2 (±0.5 kcal/mol)

isomer,ΔH relative to the lowest isomer listed (kcal/mol)
O=[N+]([O-])CCCCCC(F)(F)F,42.8
COCCN(C=O)CC(F)(F)F,0.0

C11H16N2O4S (±0.3 kcal/mol)

isomer,ΔH relative to the lowest isomer listed (kcal/mol)
CC(C)(C)[C@H](c1cnsc1C(=O)O)[C@@H](N)C(=O)O,0.1
CC(C)(C)[C@H](c1cnsc1C(=O)O)[C@H](N)C(=O)O,0.0

C10H13NO3S (±0.2 kcal/mol)

isomer,ΔH relative to the lowest isomer listed (kcal/mol)
CS(=O)(=O)CO/C=C/c1ccc(N)cc1,0.7
CS(=O)(=O)CO/C=C\c1ccc(N)cc1,0.0